**Calculated enthalpies of isomers of C12H13NO2 (isolated molecules, 298.15 K, machine-learned potential, ±0.7 kcal/mol)**

isomer: ΔH relative to the lowest isomer listed (kcal/mol)
CC(C)COC(=O)c1cccc(C#N)c1: 0.0
O=CCNC(=O)c1cccc(C2CC2)c1: 20.6
NC(=O)c1cccc(C(=O)CC2CC2)c1: 11.2
C=CCNC(=O)c1cccc(C(C)=O)c1: 8.6
NC(=O)CC(=O)c1cccc(C2CC2)c1: 8.9
C#CCOC(=O)c1cccc(N(C)C)c1: 52.9
C=Cc1cccc(C(=O)NCC(C)=O)c1: 5.8
O=[N+]([O-])c1cccc(/C=C/CC2CC2)c1: 96.4
C#Cc1cccc(C(=O)OCN(C)C)c1: 45.7
CC(C)c1cccc(C(=O)OCC#N)c1: 6.1
CC(=O)Nc1cccc(/C=C/CC=O)c1: 11.9
O=Cc1cccc(C(=O)NCC2CC2)c1: 20.0